Enthalpies of isomers of C11H21NO2Si, computed (isolated molecules, 298.15 K, ±0.2 kcal/mol)

| isomer | ΔH relative to the lowest isomer listed (kcal/mol) |
| --- | --- |
| C[Si](C)(C[N+](=O)[O-])C1[C@H]2CCCCC[C@H]12 | 12.5 |
| C[Si](C)(C[N+](=O)[O-])[C@H]1[C@H]2CCCCC[C@H]21 | 3.4 |
| C[Si](C)(C[N+](=O)[O-])[C@@H]1[C@H]2CCCCC[C@H]21 | 0.0 |